Vibrations of C[Si](C)(C)[C@H]1CSc2ccccc2[C@H]1C(F)F, C13H18F2SSi, calculated (isolated molecules, harmonic):

Vibrational wavenumbers, cm⁻¹: 35, 47, 70, 79, 105, 109, 138, 152, 163, 172, 182, 186, 191, 200, 220, 246, 283, 309, 320, 370, 383, 422, 450, 485, 536, 548, 588, 624, 645, 682, 690, 701, 702, 730, 734, 751, 766, 772, 806, 860, 867, 874, 877, 898, 916, 957, 962, 995, 1054, 1071, 1091, 1099, 1117, 1147, 1153, 1164, 1177, 1217, 1232, 1259, 1286, 1289, 1290, 1297, 1306, 1319, 1355, 1359, 1399, 1443, 1459, 1461, 1464, 1471, 1474, 1476, 1481, 1499, 1511, 1615, 1640, 3004, 3023, 3027, 3030, 3053, 3060, 3096, 3101, 3103, 3104, 3105, 3110, 3122, 3135, 3175, 3179, 3195, 3210
Zero-point energy: 7.644 eV
Entropy at 298.15 K (vibrations below 60 cm^-1 counted as 60): 580.4 J/(mol K)
Rotational constants (GHz): 0.605, 0.275, 0.248